Molecules relaxed and distorted, calculated positions (Å). Atoms in the order of the SMILES, hydrogens last

C[S@](=O)/C=C\CC1CC1:

2.466 eV higher:
atom,x (Å),y (Å),z (Å)
C1,2.143,1.137,1.461
S2,2.234,-0.078,0.138
O3,3.652,-0.117,-0.290
C4,1.366,0.905,-1.055
C5,0.212,0.541,-1.616
C6,-0.587,-0.687,-1.304
C7,-1.560,-0.604,-0.295
C8,-1.564,-0.420,1.081
C9,-2.379,-1.485,0.394
H10,2.706,0.731,2.298
H11,2.603,2.060,1.112
H12,1.102,1.295,1.736
H13,1.895,1.807,-1.340
H14,-0.214,1.214,-2.354
H15,-0.947,-1.122,-2.239
H16,0.038,-1.435,-0.815
H17,-2.441,0.381,-0.776
H18,-2.083,0.300,1.694
H19,-0.584,-0.705,1.437
H20,-1.939,-2.467,0.300
H21,-3.448,-1.478,0.541

Relaxed:
atom,x (Å),y (Å),z (Å)
C1,2.143,1.137,1.461
S2,2.234,-0.078,0.138
O3,3.652,-0.117,-0.290
C4,1.366,0.905,-1.055
C5,0.212,0.541,-1.616
C6,-0.587,-0.687,-1.304
C7,-1.764,-0.377,-0.406
C8,-1.564,-0.420,1.081
C9,-2.379,-1.485,0.394
H10,2.706,0.731,2.298
H11,2.603,2.060,1.112
H12,1.102,1.295,1.736
H13,1.895,1.807,-1.340
H14,-0.214,1.214,-2.354
H15,-0.947,-1.122,-2.239
H16,0.038,-1.435,-0.815
H17,-2.441,0.381,-0.776
H18,-2.083,0.300,1.694
H19,-0.584,-0.705,1.437
H20,-1.939,-2.467,0.300
H21,-3.448,-1.478,0.541

N#CC/C=C/Br:

Relaxed:
atom,x (Å),y (Å),z (Å)
N1,1.373,2.084,0.918
C2,1.195,0.964,0.697
C3,0.935,-0.443,0.403
C4,-0.392,-0.672,-0.272
C5,-1.245,0.298,-0.571
Br6,-2.887,-0.049,-1.416
H7,1.743,-0.819,-0.227
H8,0.978,-1.004,1.338
H9,-0.628,-1.700,-0.512
H10,-1.073,1.343,-0.360

0.195 eV higher:
atom,x (Å),y (Å),z (Å)
N1,1.367,2.090,0.927
C2,1.206,0.944,0.674
C3,0.927,-0.434,0.411
C4,-0.408,-0.709,-0.240
C5,-1.249,0.310,-0.584
Br6,-2.883,-0.019,-1.425
H7,1.766,-0.832,-0.222
H8,0.986,-1.033,1.312
H9,-0.645,-1.691,-0.482
H10,-1.078,1.371,-0.333

COCCC(=N)Oc1ccccc1:

Relaxed:
atom,x (Å),y (Å),z (Å)
C1,2.135,-2.029,-2.557
O2,1.267,-0.969,-2.228
C3,-0.026,-1.181,-2.751
C4,-0.910,-0.047,-2.282
C5,-1.013,-0.049,-0.785
N6,-1.497,-1.028,-0.150
O7,-0.514,1.118,-0.263
C8,-0.386,1.189,1.115
C9,-1.250,2.005,1.826
C10,-1.084,2.127,3.204
C11,-0.073,1.427,3.852
C12,0.781,0.606,3.122
C13,0.630,0.483,1.746
H14,2.238,-2.130,-3.642
H15,3.106,-1.799,-2.127
H16,1.773,-2.976,-2.148
H17,-0.426,-2.134,-2.390
H18,0.010,-1.208,-3.846
H19,-0.506,0.905,-2.619
H20,-1.907,-0.178,-2.701
H21,-1.478,-0.884,0.856
H22,-2.028,2.539,1.302
H23,-1.749,2.767,3.767
H24,0.051,1.523,4.920
H25,1.570,0.063,3.623
H26,1.284,-0.142,1.154

2.006 eV higher:
atom,x (Å),y (Å),z (Å)
C1,2.114,-1.960,-2.656
O2,1.234,-0.971,-2.177
C3,0.023,-1.179,-2.803
C4,-0.955,-0.114,-2.247
C5,-1.004,-0.109,-0.799
N6,-1.449,-1.001,-0.120
O7,-0.453,1.171,-0.263
C8,-0.399,1.272,1.085
C9,-1.308,2.060,1.747
C10,-1.032,2.117,3.200
C11,-0.082,1.417,3.852
C12,0.750,0.578,3.146
C13,0.631,0.493,1.724
H14,2.186,-2.171,-3.650
H15,3.094,-1.764,-2.100
H16,1.784,-3.015,-2.136
H17,-0.496,-2.063,-2.327
H18,-0.007,-1.165,-3.863
H19,-0.533,0.893,-2.646
H20,-1.904,-0.147,-2.717
H21,-1.463,-0.850,0.885
H22,-2.027,2.580,1.291
H23,-1.781,2.750,3.770
H24,0.033,1.468,4.854
H25,1.596,0.030,3.601
H26,1.316,-0.133,1.157